Calculated bonds broken and formed (gas phase, 298.15 K, bond dissociation enthalpies in kJ/mol, ±2 kJ/mol):

CC(=O)OCC(C)S(C)(=O)=O + N -> CC(=O)ON + CC(C)S(C)(=O)=O: ΔH 155.9 kJ/mol
  broken: O-C in CC(=O)OCC(C)S(C)(=O)=O 368.3, N-H in N 448.6
  formed: O-N in CC(=O)ON 238.4, C-H in CC(C)S(C)(=O)=O 422.6